Distorted molecules, calculated forces (kcal/mol/Å, ±0.2) and positions (Å). Atoms in the order of the SMILES, hydrogens last

C=CCOC/C=C\C(C)(C)C

Energy above the relaxed shape: 9.6 kcal/mol

atom Fx Fy Fz x y z
C1 49.9 -17.7 6.6 -0.814 0.454 3.176
C2 -48.6 35.0 -1.3 0.313 -0.329 3.227
C3 28.2 18.9 -8.0 0.414 -1.646 2.541
O4 -12.7 -4.9 20.3 1.600 -1.692 1.712
C5 -20.0 -40.2 3.6 1.502 -0.881 0.557
C6 7.2 -47.2 2.5 0.547 -1.515 -0.408
C7 -33.0 22.1 -32.0 -0.192 -0.952 -1.340
C8 28.3 11.1 19.1 -0.371 0.529 -1.686
C9 32.1 14.8 3.9 -1.119 1.261 -0.543
C10 -16.8 -52.7 24.1 1.042 1.217 -1.903
C11 -8.4 5.1 33.8 -1.181 0.675 -2.966
H12 -12.4 -4.1 -6.0 -1.647 0.151 2.585
H13 0.6 -5.8 -1.2 -0.869 1.413 3.685
H14 5.4 -2.0 2.3 1.161 0.023 3.791
H15 -10.0 -5.0 -7.3 -0.475 -1.834 1.964
H16 1.5 -15.4 6.0 0.557 -2.403 3.283
H17 23.1 7.0 -12.8 2.487 -0.904 0.169
H18 -3.4 29.5 6.8 1.192 0.096 0.805
H19 6.9 34.3 5.2 0.487 -2.649 -0.378
H20 9.5 0.5 9.6 -0.828 -1.588 -1.977
H21 -9.2 -1.9 -13.0 -0.543 1.207 0.407
H22 -13.7 -3.6 1.2 -2.087 0.834 -0.373
H23 -3.4 -15.2 0.0 -1.204 2.346 -0.772
H24 -10.2 -0.1 -11.5 1.680 1.187 -0.998
H25 5.9 3.2 -3.3 1.537 0.665 -2.695
H26 -2.4 40.0 -13.1 0.878 2.209 -2.175
H27 -1.7 13.3 -6.1 -1.311 1.718 -3.175
H28 -6.9 -3.9 -3.4 -2.161 0.248 -2.798
H29 14.1 -15.2 -26.1 -0.718 0.202 -3.781

CC(=O)N[C@H]1C[C@H]1CO

Energy above the relaxed shape: 46.1 kcal/mol

atom Fx Fy Fz x y z
C1 28.2 42.8 60.7 2.531 1.078 0.943
C2 68.6 -75.7 -311.0 1.546 0.225 0.451
O3 -18.4 41.7 135.8 1.773 -0.175 -0.943
N4 -70.0 -10.6 96.5 0.494 -0.241 0.922
C5 -1.8 -3.2 -12.6 -0.461 -1.177 0.414
C6 1.0 1.2 0.9 -1.904 -0.927 0.743
C7 1.5 -0.3 2.4 -1.422 -0.776 -0.672
C8 4.4 0.4 -5.2 -1.356 0.582 -1.309
O9 -7.4 0.8 0.3 -0.515 0.599 -2.440
H10 -2.1 -1.4 -0.5 2.420 2.078 0.527
H11 12.4 13.0 11.7 2.354 1.120 2.015
H12 -6.1 -5.9 -3.3 3.547 0.749 0.750
H13 -21.3 -5.9 15.1 0.437 0.016 1.890
H14 3.7 2.9 0.6 -0.119 -2.203 0.393
H15 -0.7 0.7 0.1 -2.121 -0.014 1.279
H16 0.8 0.1 0.8 -2.525 -1.771 1.002
H17 0.8 -0.1 0.1 -1.674 -1.572 -1.359
H18 -0.7 -0.1 0.5 -2.347 0.868 -1.659
H19 0.3 0.7 1.1 -1.045 1.325 -0.565
H20 6.9 -1.0 6.2 0.351 0.283 -2.150